Relaxed molecules, calculated positions (Å). Atoms in the order of the SMILES, hydrogens last

Cc1ccc(/C=C\C(=O)O)cc1:

{"atoms": ["C", "C", "C", "C", "C", "C", "C", "C", "O", "O", "C", "C", "H", "H", "H", "H", "H", "H", "H", "H", "H", "H"],
 "positions": [[-3.806, 0.48, 0.105], [-2.356, 0.116, -0.037], [-1.364, 0.913, 0.538], [-0.019, 0.603, 0.421], [0.384, -0.537, -0.289], [1.759, -0.988, -0.499], [2.989, -0.534, -0.178], [3.406, 0.67, 0.556], [2.729, 1.523, 1.078], [4.759, 0.73, 0.595], [-0.614, -1.339, -0.86], [-1.958, -1.018, -0.739], [-4.109, 0.463, 1.152], [-3.992, 1.486, -0.272], [-4.441, -0.212, -0.444], [-1.651, 1.8, 1.09], [0.724, 1.238, 0.874], [1.793, -1.918, -1.058], [3.825, -1.132, -0.509], [4.972, 1.534, 1.083], [-0.327, -2.225, -1.41], [-2.705, -1.655, -1.194]]}

CON[C@H](C(=O)O)c1ccc(OC)cc1:

{"atoms": ["C", "O", "N", "C", "C", "O", "O", "C", "C", "C", "C", "O", "C", "C", "C", "H", "H", "H", "H", "H", "H", "H", "H", "H", "H", "H", "H", "H"],
 "positions": [[3.251, -3.254, 0.028], [2.938, -2.093, -0.727], [1.579, -1.737, -0.451], [1.579, -0.31, -0.171], [2.267, -0.068, 1.16], [2.344, -0.845, 2.071], [2.759, 1.185, 1.215], [0.153, 0.176, -0.104], [-0.743, -0.403, 0.802], [-2.053, 0.028, 0.866], [-2.498, 1.051, 0.022], [-3.801, 1.403, 0.162], [-4.281, 2.433, -0.679], [-1.618, 1.635, -0.883], [-0.297, 1.189, -0.937], [4.296, -3.467, -0.185], [3.107, -3.068, 1.09], [2.634, -4.097, -0.287], [1.099, -1.864, -1.338], [2.126, 0.258, -0.928], [3.126, 1.293, 2.102], [-0.396, -1.193, 1.455], [-2.755, -0.409, 1.561], [-3.743, 3.366, -0.507], [-4.198, 2.154, -1.731], [-5.327, 2.566, -0.421], [-1.937, 2.426, -1.545], [0.386, 1.647, -1.641]]}

O=C(C[SiH3])C[C@H](O)c1ccc(C(F)(F)F)cc1:

{"atoms": ["O", "C", "C", "Si", "C", "C", "O", "C", "C", "C", "C", "C", "F", "F", "F", "C", "C", "H", "H", "H", "H", "H", "H", "H", "H", "H", "H", "H", "H", "H"],
 "positions": [[-1.018, -2.362, -1.615], [-0.924, -1.222, -2.04], [-2.123, -0.345, -2.174], [-2.445, 0.627, -0.58], [0.427, -0.652, -2.428], [1.542, -1.045, -1.447], [1.711, -2.439, -1.385], [1.282, -0.405, -0.096], [1.657, 0.924, 0.11], [1.37, 1.566, 1.304], [0.7, 0.872, 2.309], [0.357, 1.595, 3.577], [-0.039, 0.767, 4.546], [1.398, 2.292, 4.048], [-0.637, 2.477, 3.385], [0.336, -0.453, 2.125], [0.631, -1.091, 0.924], [-1.997, 0.372, -2.986], [-3.002, -0.963, -2.358], [-3.613, 1.494, -0.816], [-2.726, -0.319, 0.512], [-1.271, 1.455, -0.25], [0.368, 0.434, -2.511], [0.671, -1.051, -3.417], [2.479, -0.638, -1.83], [0.825, -2.826, -1.392], [2.184, 1.458, -0.671], [1.667, 2.593, 1.46], [-0.171, -0.989, 2.914], [0.36, -2.127, 0.783]]}